# Tautomers (computed, isolated molecules, 298.15 K, from a machine-learned potential, ±0.018 eV)

tautomer A: tautomer B | ΔH (A to B) (eV) | ΔG (A to B) (eV)
CC1CCC1C=C(O)O: CC1CCC1CC(=O)O | -1.099 | -1.079
COC(O)=C1CCC1C: COC(=O)C1CCC1C | -1.298 | -1.281
COC(O)=C1CCC1CO: COC(=O)C1CCC1CO | -1.144 | -1.119
COC(O)=C1CCC1[SiH3]: COC(=O)C1CCC1[SiH3] | -1.238 | -1.210